**Bonds broken and formed, calculated (gas phase, 298.15 K, bond dissociation enthalpies in kJ/mol, machine-learned potential, ±2 kJ/mol)**

C=CCC(C)CC#N + chloromethane, CCl -> methane, C + C=CCC(C)(Cl)CC#N
Broken: H-C in C=CCC(C)CC#N 412.9, C-Cl in chloromethane, CCl 349.7
Formed: H-C in methane, C 438.0, C-Cl in C=CCC(C)(Cl)CC#N 356.7
ΔH = 762.6 - 794.7 = -32.1 kJ/mol

CP(C)CSC(=O)CP(C)C + methane, C -> CP(C)C + CSC(=O)CP(C)C
Broken: P-C in CP(C)CSC(=O)CP(C)C 282.8, C-H in methane, C 438.0
Formed: P-C in CP(C)C 310.6, C-H in CSC(=O)CP(C)C 399.0
ΔH = 720.8 - 709.6 = 11.2 kJ/mol

COC(=O)CC(O)CC(C)C + hydrogen chloride, Cl -> COC(=O)CCl + CC(C)CCO
Broken: C-C in COC(=O)CC(O)CC(C)C 358.1, Cl-H in hydrogen chloride, Cl 431.1
Formed: C-Cl in COC(=O)CCl 318.9, C-H in CC(C)CCO 395.0
ΔH = 789.2 - 713.9 = 75.3 kJ/mol

NCc1ccc2c(O)c[nH]c2c1 + chlorine, ClCl -> Oc1c[nH]c2cc(CCl)ccc12 + NCl
Broken: C-N in NCc1ccc2c(O)c[nH]c2c1 301.7, Cl-Cl in chlorine, ClCl 242.0
Formed: C-Cl in Oc1c[nH]c2cc(CCl)ccc12 296.7, N-Cl in NCl 256.4
ΔH = 543.7 - 553.1 = -9.4 kJ/mol

COC1CCN(N(C)C)CC1 + water, O -> CN(C)N1CCC(O)CC1 + methanol, CO
Broken: C-O in COC1CCN(N(C)C)CC1 361.9, O-H in water, O 496.4
Formed: C-O in CN(C)N1CCC(O)CC1 401.0, O-H in methanol, CO 438.1
ΔH = 858.3 - 839.1 = 19.2 kJ/mol